Effects of one substituent, computed (isolated molecules, 298.15 K, ±0.6 kcal/mol)

Bond dissociation enthalpy

substituent: molecule | product | bond dissociation enthalpy (kcal/mol)
hydroxymethyl: COC(O)(CO)CS | COC([O])(CO)CS + [H] | 107.4
H: COC(O)CS | COC([O])CS + [H] | 108.6
carboxymethyl: COC(O)(CS)CC(=O)O | COC([O])(CS)CC(=O)O + [H] | 109.8
trifluoromethyl: COC(O)(CS)C(F)(F)F | COC([O])(CS)C(F)(F)F + [H] | 112.0
trifluoromethoxy: COC(O)(CS)OC(F)(F)F | COC([O])(CS)OC(F)(F)F + [H] | 112.6
acetamido: COC(O)(CS)NC(C)=O | COC([O])(CS)NC(C)=O + [H] | 113.5

formyl: N#Cc1cc2cccc(C=O)c2[nH]1 | N#Cc1cc2[c]ccc(C=O)c2[nH]1 + [H] | 113.5
methoxycarbonyl: COC(=O)c1cccc2cc(C#N)[nH]c12 | COC(=O)c1cc[c]c2cc(C#N)[nH]c12 + [H] | 113.5
benzyl: N#Cc1cc2cccc(Cc3ccccc3)c2[nH]1 | N#Cc1cc2[c]ccc(Cc3ccccc3)c2[nH]1 + [H] | 113.7
isopropyl: CC(C)c1cccc2cc(C#N)[nH]c12 | CC(C)c1cc[c]c2cc(C#N)[nH]c12 + [H] | 113.8
tert-butyl: CC(C)(C)c1cccc2cc(C#N)[nH]c12 | CC(C)(C)c1cc[c]c2cc(C#N)[nH]c12 + [H] | 113.9
acetoxy: CC(=O)Oc1cccc2cc(C#N)[nH]c12 | CC(=O)Oc1cc[c]c2cc(C#N)[nH]c12 + [H] | 114.3
methoxy: COc1cccc2cc(C#N)[nH]c12 | COc1cc[c]c2cc(C#N)[nH]c12 + [H] | 114.5
fluoro: N#Cc1cc2cccc(F)c2[nH]1 | N#Cc1cc2[c]ccc(F)c2[nH]1 + [H] | 114.5

Hydrolysis of the C(=O)-N bond with O

substituent: molecule | product | reaction enthalpy (kcal/mol)
fluoro: CS(=O)(=O)C(F)NC(=O)c1ccccc1 | CS(=O)(=O)C(N)F + O=C(O)c1ccccc1 | 0.8
chloro: CS(=O)(=O)C(Cl)NC(=O)c1ccccc1 | CS(=O)(=O)C(N)Cl + O=C(O)c1ccccc1 | 1.6
methylthio: CSC(NC(=O)c1ccccc1)S(C)(=O)=O | CSC(N)S(C)(=O)=O + O=C(O)c1ccccc1 | 2.1
amino: CS(=O)(=O)C(N)NC(=O)c1ccccc1 | CS(=O)(=O)C(N)N + O=C(O)c1ccccc1 | 2.5
ethynyl: C#CC(NC(=O)c1ccccc1)S(C)(=O)=O | C#CC(N)S(C)(=O)=O + O=C(O)c1ccccc1 | 2.6
carboxy: CS(=O)(=O)C(NC(=O)c1ccccc1)C(=O)O | CS(=O)(=O)C(N)C(=O)O + O=C(O)c1ccccc1 | 4.7
methyl: CC(NC(=O)c1ccccc1)S(C)(=O)=O | CC(N)S(C)(=O)=O + O=C(O)c1ccccc1 | 4.7
isopropyl: CC(C)C(NC(=O)c1ccccc1)S(C)(=O)=O | CC(C)C(N)S(C)(=O)=O + O=C(O)c1ccccc1 | 6.0